**Enthalpies of isomers of C15H21NO3S, computed (isolated molecules, 298.15 K, machine-learned potential, ±0.3 kcal/mol)**

isomer: relative enthalpy (kcal/mol)
CO[C@@H]1NC[C@H](O)CC[C@@H]1Sc1ccccc1C(C)=O: 0.0
CO[C@@H]1NC[C@H](O)CC[C@H]1Sc1ccccc1C(C)=O: 0.7
CO[C@@H]1NC[C@@H](O)CC[C@@H]1Sc1ccccc1C(C)=O: 1.9
CO[C@@H]1NC[C@@H](O)CC[C@H]1Sc1ccccc1C(C)=O: 2.8